Calculated reaction enthalpies from bond strengths (isolated molecules, 298.15 K, bond dissociation enthalpies in kJ/mol, ±3 kJ/mol)

COC(=O)c1cc(C#N)cc(C(C)=O)c1 + CCl (chloromethane) -> C (methane) + COC(=O)c1cc(C#N)cc(C(=O)CCl)c1: ΔH 3 kJ/mol
  broken: H-C in COC(=O)c1cc(C#N)cc(C(C)=O)c1 404, C-Cl in CCl (chloromethane) 350
  formed: H-C in C (methane) 438, C-Cl in COC(=O)c1cc(C#N)cc(C(=O)CCl)c1 313